# Conformers, calculated (isolated molecules, atoms numbered as in the SMILES, hydrogens last, ±0.1 kcal/mol)

## C=C[C@H]1O[C@H](F)[C@](N)(CN)CS1

conformer	shape	relative energy (kcal/mol)
1	C1-C2-C3-O4 128°; C5-C7-N8-H18 55°; C5-C7-C9-N10 56°; C7-C9-N10-H22 -92°; C2 on C3 equatorial; F6 on C5 axial; N8 on C7 axial; C9 on C7 equatorial	0.00
2	C1-C2-C3-O4 -3°; C5-C7-N8-H18 61°; C5-C7-C9-N10 55°; C7-C9-N10-H22 61°; C2 on C3 equatorial; F6 on C5 axial; N8 on C7 axial; C9 on C7 equatorial	0.37
3	C1-C2-C3-O4 -141°; C5-C7-N8-H18 -65°; C5-C7-C9-N10 56°; C7-C9-N10-H22 150°; C2 on C3 equatorial; F6 on C5 axial; N8 on C7 axial; C9 on C7 equatorial	0.63
4	C1-C2-C3-O4 129°; C5-C7-N8-H18 -52°; C5-C7-C9-N10 177°; C7-C9-N10-H22 -42°; C2 on C3 equatorial; F6 on C5 axial; N8 on C7 axial; C9 on C7 equatorial	1.03
5	C1-C2-C3-O4 -3°; C5-C7-N8-H18 -51°; C5-C7-C9-N10 63°; C7-C9-N10-H22 -64°; C2 on C3 equatorial; F6 on C5 axial; N8 on C7 axial; C9 on C7 equatorial	1.50

## C=C[C@H]1O[C@@H](F)[C@](N)(CN)CS1

conformer	shape	relative energy (kcal/mol)
1	C1-C2-C3-O4 131°; C5-C7-N8-H18 66°; C5-C7-C9-N10 -50°; C7-C9-N10-H22 90°; C2 on C3 equatorial; F6 on C5 equatorial; N8 on C7 axial; C9 on C7 equatorial	0.00
2	C1-C2-C3-O4 -3°; C5-C7-N8-H18 66°; C5-C7-C9-N10 78°; C7-C9-N10-H22 -56°; C2 on C3 equatorial; F6 on C5 equatorial; N8 on C7 axial; C9 on C7 equatorial	0.12
3	C1-C2-C3-O4 131°; C5-C7-N8-H18 -50°; C5-C7-C9-N10 -178°; C7-C9-N10-H22 -45°; C2 on C3 equatorial; F6 on C5 equatorial; N8 on C7 axial; C9 on C7 equatorial	0.23
4	C1-C2-C3-O4 -3°; C5-C7-N8-H18 47°; C5-C7-C9-N10 75°; C7-C9-N10-H22 165°; C2 on C3 equatorial; F6 on C5 equatorial; N8 on C7 axial; C9 on C7 equatorial	0.24
5	C1-C2-C3-O4 -143°; C5-C7-N8-H18 -51°; C5-C7-C9-N10 -58°; C7-C9-N10-H22 -93°; C2 on C3 equatorial; F6 on C5 equatorial; N8 on C7 axial; C9 on C7 equatorial	0.90